Calculated heats of reaction (gas phase, 298.15 K, ±0.6 kcal/mol)

reaction: type | heat of reaction (kcal/mol)
Fc1cnc(Cc2ccccc2)nc1 + chlorine (ClCl) → Fc1cnc(C(Cl)c2ccccc2)nc1 + hydrogen chloride (Cl): chlorination of a saturated carbon | -26.3
Fc1cnc(Cl)nc1 + nitric acid (O[N+](=O)[O-]) → O=[N+]([O-])c1nc(Cl)ncc1F + water (O): nitration of the aromatic ring with nitric acid | -19.5
Fc1cnc(F)nc1 + chlorine (ClCl) → Fc1ncc(F)c(Cl)n1 + hydrogen chloride (Cl): chlorination of the aromatic ring | -28.0
Fc1cnc(S)nc1 + chlorine (ClCl) → Fc1cnc(S)nc1Cl + hydrogen chloride (Cl): chlorination of the aromatic ring | -28.6